# Enthalpies of homolysis, computed (gas phase, 298.15 K, from a machine-learned potential, ±0.03 eV)

## CC(C)c1c(C#N)cc(N)c(CF)c1O

bond: radicals formed | enthalpy of homolysis (eV)
C-C: CC(C)c1[c]cc(N)c(CF)c1O + [C]#N | 5.695
C-H: CC(C)c1c(C#N)[c]c(N)c(CF)c1O + hydrogen atom, [H] | 5.009
C-O: CC(C)c1[c]c(CF)c(N)cc1C#N + hydroxyl radical, [OH] | 4.706
C-C: CC(C)c1c(O)[c]c(N)cc1C#N + [CH2]F | 4.546
C-N: CC(C)c1c(C#N)c[c]c(CF)c1O + amino radical, [NH2] | 4.534
C-C: isopropyl radical, C[CH]C + N#Cc1[c]c(O)c(CF)c(N)c1 | 4.427
C-F: [CH2]c1c(N)cc(C#N)c(C(C)C)c1O + fluorine atom, [F] | 4.265
C-H: [CH2]C(C)c1c(C#N)cc(N)c(CF)c1O + hydrogen atom, [H] | 4.233
N-H: CC(C)c1c(C#N)cc([NH])c(CF)c1O + hydrogen atom, [H] | 3.906
C-H: C[C](C)c1c(C#N)cc(N)c(CF)c1O + hydrogen atom, [H] | 3.852
C-H: CC(C)c1c(C#N)cc(N)c([CH]F)c1O + hydrogen atom, [H] | 3.797
O-H: CC(C)c1c(C#N)cc(N)c(CF)c1[O] + hydrogen atom, [H] | 3.655
C-C: methyl radical, [CH3] + C[CH]c1c(C#N)cc(N)c(CF)c1O | 3.273

## CC(C)c1c[nH]c(S(=O)(=O)Nc2ccsc2)n1

C-H: CC(C)c1[c][nH]c(S(=O)(=O)Nc2ccsc2)n1 + hydrogen atom, [H] | 5.227
C-H: CC(C)c1c[nH]c(S(=O)(=O)Nc2[c]scc2)n1 + hydrogen atom, [H] | 5.191
C-H: CC(C)c1c[nH]c(S(=O)(=O)Nc2c[c]sc2)n1 + hydrogen atom, [H] | 5.117
C-H: CC(C)c1c[nH]c(S(=O)(=O)Nc2[c]csc2)n1 + hydrogen atom, [H] | 5.098
C-C: isopropyl radical, C[CH]C + O=S(=O)(Nc1ccsc1)c1n[c]c[nH]1 | 4.724
C-N: CC(C)c1c[nH]c(S([NH])(=O)=O)n1 + [c]1ccsc1 | 4.708
C-H: [CH2]C(C)c1c[nH]c(S(=O)(=O)Nc2ccsc2)n1 + hydrogen atom, [H] | 4.450
N-H: CC(C)C1=C[N]C(S(=O)(=O)Nc2ccsc2)=N1 + hydrogen atom, [H] | 4.287
N-H: CC(C)c1c[nH]c(S(=O)(=O)[N]c2ccsc2)n1 + hydrogen atom, [H] | 3.924
C-S: CC(C)c1c[nH][c]n1 + O=[S](=O)Nc1ccsc1 | 3.841
C-H: C[C](C)c1c[nH]c(S(=O)(=O)Nc2ccsc2)n1 + hydrogen atom, [H] | 3.796
C-C: methyl radical, [CH3] + C[CH]c1c[nH]c(S(=O)(=O)Nc2ccsc2)n1 | 3.427
N-S: CC(C)c1c[nH]c([S](=O)=O)n1 + [NH]c1ccsc1 | 2.750

## CC(C)c1cc(C#N)c(F)cn1

C-C: CC(C)c1c[c]c(F)cn1 + [C]#N | 5.701
C-F: CC(C)c1cc(C#N)[c]cn1 + fluorine atom, [F] | 5.423
C-H: CC(C)c1[c]c(C#N)c(F)cn1 + hydrogen atom, [H] | 4.961
C-H: CC(C)c1cc(C#N)c(F)[c]n1 + hydrogen atom, [H] | 4.688
C-H: [CH2]C(C)c1cc(C#N)c(F)cn1 + hydrogen atom, [H] | 4.446
C-C: isopropyl radical, C[CH]C + N#Cc1c[c]ncc1F | 4.345
C-H: C[C](C)c1cc(C#N)c(F)cn1 + hydrogen atom, [H] | 3.741
C-C: methyl radical, [CH3] + C[CH]c1cc(C#N)c(F)cn1 | 3.351